## Isomers of C11H16N8O, calculated (isolated molecules, 298.15 K, machine-learned potential, ±1.3 kJ/mol)

isomer	ΔH relative to the lowest isomer listed (kJ/mol)
C(=N\[C@@H]1CCNC[C@H](Cc2nnon2)C1)/n1cncn1	0
C(=N\[C@@H]1CCNC[C@@H](Cc2nnon2)C1)/n1cncn1	3
C(=N/[C@@H]1CCNC[C@@H](Cc2nnon2)C1)/n1cncn1	14
C(=N/[C@@H]1CCNC[C@H](Cc2nnon2)C1)/n1cncn1	15